## Conformers (computed, gas phase, atoms numbered as in the SMILES, hydrogens last, machine-learned potential, ±0.4 kJ/mol)

### C#CC/C=C/C=N/B(O)O

conformer: shape | energy above the lowest (kJ/mol)
1: C2-C3-C4-C5 -124°; C4-C5-C6-N7 -180°; C6-N7-B8-O9 -146°; N7-B8-O9-H17 -1°; N7-B8-O10-H18 178° | 0.00
2: C2-C3-C4-C5 -125°; C4-C5-C6-N7 -180°; C6-N7-B8-O9 -136°; N7-B8-O9-H17 -1°; N7-B8-O10-H18 177° | 0.08
3: C2-C3-C4-C5 -126°; C4-C5-C6-N7 179°; C6-N7-B8-O9 -164°; N7-B8-O9-H17 -1°; N7-B8-O10-H18 179° | 0.31
4: C2-C3-C4-C5 126°; C4-C5-C6-N7 -179°; C6-N7-B8-O9 2°; N7-B8-O9-H17 -180°; N7-B8-O10-H18 0° | 0.59

### C#CC/C=C/C=N\B(O)O

1: C2-C3-C4-C5 1°; C4-C5-C6-N7 178°; C6-N7-B8-O9 -109°; N7-B8-O9-H17 1°; N7-B8-O10-H18 173° | 0.00
2: C2-C3-C4-C5 -126°; C4-C5-C6-N7 -179°; C6-N7-B8-O9 -72°; N7-B8-O9-H17 -172°; N7-B8-O10-H18 0° | 2.68
3: C2-C3-C4-C5 127°; C4-C5-C6-N7 -177°; C6-N7-B8-O9 111°; N7-B8-O9-H17 0°; N7-B8-O10-H18 -172° | 3.16

### C#CC/C=C\C=N\B(O)O

1: C2-C3-C4-C5 -130°; C4-C5-C6-N7 -177°; C6-N7-B8-O9 27°; N7-B8-O9-H17 179°; N7-B8-O10-H18 -1° | 0.00
2: C2-C3-C4-C5 -127°; C4-C5-C6-N7 -177°; C6-N7-B8-O9 179°; N7-B8-O9-H17 0°; N7-B8-O10-H18 180° | 0.09
3: C2-C3-C4-C5 -126°; C4-C5-C6-N7 -179°; C6-N7-B8-O9 92°; N7-B8-O9-H17 -2°; N7-B8-O10-H18 2° | 6.02

### C#CC/C=C/C=N/Br

1: C2-C3-C4-C5 0°; C4-C5-C6-N7 -180° | 0.00
2: C2-C3-C4-C5 -124°; C4-C5-C6-N7 180° | 2.89
3: C2-C3-C4-C5 0°; C4-C5-C6-N7 -1° | 10.84
4: C2-C3-C4-C5 -123°; C4-C5-C6-N7 22° | 15.43

### C#CC/C=C\C=N/Br

1: C2-C3-C4-C5 -123°; C4-C5-C6-N7 -179° | 0.00
2: C2-C3-C4-C5 -132°; C4-C5-C6-N7 -64° | 11.12
3: C2-C3-C4-C5 128°; C4-C5-C6-N7 -67° | 13.63

### C#CC/C=C/C=N\C#CC

1: C2-C3-C4-C5 0°; C4-C5-C6-N7 180° | 0.00
2: C2-C3-C4-C5 125°; C4-C5-C6-N7 180° | 2.96
3: C2-C3-C4-C5 -122°; C4-C5-C6-N7 -179° | 3.01
4: C2-C3-C4-C5 0°; C4-C5-C6-N7 -1° | 11.97
5: C2-C3-C4-C5 0°; C4-C5-C6-N7 3° | 12.08